Calculated acidities (isolated molecules, 298.15 K, ±0.5 kcal/mol):

CC(=O)OCC(C)OC(=O)Cc1ccccc1:

ion formed	atom	deprotonation enthalpy (kcal/mol)
CC(=O)OCC(C)OC(=O)[CH-]c1ccccc1	C	348.4
[CH2-]C(=O)OCC(C)OC(=O)Cc1ccccc1	C	361.8

O=C(O)CCC(=O)ON=CS:

ion formed	atom	deprotonation enthalpy (kcal/mol)
O=C(O)CCC(=O)ON=C[S-]	S	320.8
O=C(O)C[CH-]C(=O)ON=CS	C	343.8
O=C(O)[CH-]CC(=O)ON=CS	C	363.3

OCc1nccc(S)n1:

ion formed	atom	deprotonation enthalpy (kcal/mol)
OCc1nccc([S-])n1	S	325.6
[O-]Cc1nccc(S)n1	O	372.8